Computed enthalpies of isomers (isolated molecules, 298.15 K)

C12H13ClO (±3 kJ/mol):

isomer	ΔH relative to the lowest isomer listed (kJ/mol)
C=C(/C=C/c1ccc(Cl)cc1)CCO	0.0
C=C(Cl)CO/C=C\c1ccc(C)cc1	38.0
C=C(CO/C=C\Cl)c1ccc(C)cc1	53.8

C14H19FN3O2P (±1.3 kJ/mol):

isomer	ΔH relative to the lowest isomer listed (kJ/mol)
CP(C)[C@@H]1[C@@H](C=O)[C@H](F)CC[C@@H]1NC(=O)c1ncccn1	0.0
CP(C)[C@@H]1[C@@H](C=O)[C@@H](F)CC[C@@H]1NC(=O)c1ncccn1	3.3
CP(C)[C@@H]1[C@H](C=O)[C@@H](F)CC[C@H]1NC(=O)c1ncccn1	6.1
CP(C)[C@@H]1[C@@H](C=O)[C@H](F)CC[C@H]1NC(=O)c1ncccn1	10.3

C8H16BNO4 (±1 kJ/mol):

isomer	ΔH relative to the lowest isomer listed (kJ/mol)
OB(O)ON[C@@H]1CCO[C@@H]2CCC[C@H]12	0.0
OB(O)ON[C@@H]1CCO[C@H]2CCC[C@H]21	0.9
OB(O)ON[C@@H]1CCO[C@@H]2CCC[C@@H]12	4.6
OB(O)ON[C@@H]1CCO[C@H]2CCC[C@@H]21	26.2

C8H15NS (±0.8 kJ/mol):

isomer	ΔH relative to the lowest isomer listed (kJ/mol)
S[C@@H]1CCC[C@H](C2CC2)N1	0.0
S[C@@H]1CCC[C@@H](C2CC2)N1	0.8

C12H19BN4O5S (±1.4 kJ/mol):

isomer	ΔH relative to the lowest isomer listed (kJ/mol)
C=C[C@@H](Oc1nc(CB(O)O)nn1C(=O)OC)[C@@H]1NCCCS1	0.0
C=C[C@@H](Oc1nc(CB(O)O)nn1C(=O)OC)[C@H]1NCCCS1	4.0

C5H12N2O2 (±1.7 kJ/mol):

isomer	ΔH relative to the lowest isomer listed (kJ/mol)
CNC(=O)[C@@H](N)COC	0.0
CO/C(CN)=N/CCO	68.9

C7H13BO4 (±0.9 kJ/mol):

isomer	ΔH relative to the lowest isomer listed (kJ/mol)
C=C[C@@H](O/C=C\COC)B(O)O	0.0
C=C[C@@H](O/C=C/COC)B(O)O	6.2

C9H17N3O (±1 kJ/mol):

isomer	ΔH relative to the lowest isomer listed (kJ/mol)
C[C@@H]1CN[C@@]2(/C=N\O)CCNC[C@@H]12	0.0
C[C@@H]1CN[C@]2(/C=N/O)CCNC[C@H]12	5.5
C[C@@H]1CN[C@@]2(/C=N/O)CCNC[C@H]12	15.5
C[C@@H]1CN[C@@]2(/C=N\O)CCNC[C@H]12	20.1